Proton affinities of C=C(C)C1C=C1CN (calculated, gas phase, 298.15 K, ±1.9 kJ/mol)

ion formed: atom, proton affinity (kJ/mol)
- C=C(C)C1C=C1C[NH3+]: N, 915